## Geometry, calculated (gas phase, Å, at the energy minimum)

### CS(=O)(=O)c1ccc2ccc(C#N)nc2c1, C11H8N2O2S

24
CS(=O)(=O)c1ccc2ccc(C#N)nc2c1 C11H8N2O2S
O 3.5040 -1.1968 -0.4434
C -1.3573 0.6176 -0.4365
C -1.0126 4.1281 1.7925
C -1.1300 2.9123 1.0212
H 1.2002 -3.6653 0.4788
H -3.2095 3.2870 0.5544
C 0.9935 0.1996 0.1003
C -2.4846 1.4604 -0.3068
S 2.3536 -1.9998 -0.7255
H 2.9781 -3.8113 0.5707
C -2.3785 2.6108 0.4232
H 1.9109 0.5155 0.5759
C -1.3859 -0.5904 -1.1760
O 2.2531 -2.7449 -1.9450
C 0.9206 -0.9661 -0.6142
H -3.4162 1.1880 -0.7838
C -0.2668 -1.3734 -1.2662
N -0.0534 2.1637 0.9285
N -0.9728 5.1125 2.3995
C -0.1577 1.0174 0.2046
H -2.3010 -0.8809 -1.6739
H -0.2616 -2.2855 -1.8452
H 2.1400 -2.5717 1.5501
C 2.1337 -3.1268 0.6167

Rotational constants (GHz): 1.216, 0.248, 0.216

### C[C@@H](CC(C)(C)C)OC(=O)Cc1ccccc1, C15H22O2

39
C[C@@H](CC(C)(C)C)OC(=O)Cc1ccccc1 C15H22O2
C 0.9858 2.8251 -0.3042
H 0.2215 4.1860 -2.5301
H -1.4779 1.5395 0.3908
O 0.2823 -0.0763 -0.0681
H -1.1115 -1.6737 -1.6333
H -1.2141 3.8978 0.8971
H 2.0341 -3.9603 0.0292
H 0.9581 2.5432 0.7487
C -1.6134 -0.7417 -1.3806
H -2.1888 1.7680 -1.1961
O 1.5970 -1.1375 -1.5604
H 0.7033 -5.8238 0.9551
H 0.0102 0.5034 -2.0246
H -1.0352 -3.1531 3.8153
C -0.2542 -4.6106 2.4457
H -1.3297 3.3886 -2.8024
C 2.0413 -1.3651 0.7972
H 0.1762 2.4728 -2.9283
C -0.6000 0.3564 -1.1350
H -2.2214 -0.8969 -0.4895
H 3.0262 -1.6957 0.4777
C 0.6126 -4.8347 1.3812
H -0.6451 5.0257 -0.3376
H -0.8383 -5.4245 2.8506
C -0.3640 -3.3350 2.9876
C 1.3131 -0.8544 -0.4232
C -0.3341 3.2606 -2.3737
H 0.2963 -1.2943 2.8826
C 1.2606 -2.5064 1.4019
C 1.3653 -3.7877 0.8623
C -0.4236 2.9392 -0.8824
H -2.1780 4.1768 -0.5569
C -1.2369 1.6535 -0.6699
C 0.3882 -2.2885 2.4659
H 1.5804 2.0834 -0.8377
H 2.1431 -0.5555 1.5177
H 1.4979 3.7850 -0.3884
H -2.2680 -0.4667 -2.2066
C -1.1595 4.0772 -0.1776

Rotational constants (GHz): 0.995, 0.219, 0.212